Geometry and vibrations, computed (isolated molecules, Å, at the energy minimum)

**CCc1nc([Si@](CNC)(COC)COC(=O)c2ccoc2)sc1Cl, C15H21ClN2O4SSi**

45
C15H21ClN2O4SSi
Cl -3.04 -1.86 3.73
H -2.64 3.34 -1.04
C -1.25 0.83 4.35
H 4.21 -2.44 1.55
C -1.50 2.70 -2.87
H 1.94 1.96 -1.14
H 0.86 0.77 4.85
H 3.45 -0.43 -0.56
N -0.19 0.35 2.15
C -1.11 0.01 3.11
O 2.70 -2.23 0.15
H 4.74 -2.45 -0.15
S -1.31 -1.78 1.29
C -1.87 2.77 -4.18
O -3.10 3.32 -4.28
Si 0.98 -0.20 -0.30
C 3.95 -2.76 0.54
C -1.81 -1.12 2.79
H -2.20 0.61 4.82
C -2.59 3.24 -2.11
H 3.00 -0.43 1.15
H 0.04 -3.33 -3.32
H 3.86 -3.85 0.53
C -0.22 2.15 -2.40
H 0.99 -1.07 -2.64
C -3.52 3.60 -3.01
C -0.56 -3.31 -2.40
H -1.54 -2.91 -2.64
C 1.09 1.67 -0.51
H 1.18 2.13 0.47
H -0.19 1.20 6.20
C -0.10 0.57 5.32
C 2.71 -0.81 0.16
H -0.11 -0.47 5.65
O 0.63 1.69 -3.12
H -1.25 1.88 4.06
H -4.50 4.04 -2.93
N 0.04 -2.51 -1.34
H -0.62 -0.68 -2.08
C 0.32 -1.14 -1.77
H 0.90 -2.94 -1.03
C -0.18 -0.49 1.14
O -0.13 2.21 -1.07
H -0.69 -4.33 -2.05
H -1.38 2.49 -5.09

Frequencies (harmonic, cm-1): 7, 17, 24, 26, 32, 41, 52, 70, 76, 80, 84, 89, 99, 127, 135, 146, 151, 174, 185, 195, 206, 213, 237, 254, 256, 261, 286, 297, 339, 353, 374, 383, 402, 403, 455, 505, 507, 559, 592, 606, 620, 677, 686, 713, 717, 746, 754, 758, 776, 791, 793, 830, 852, 865, 873, 881, 888, 921, 946, 965, 976, 1016, 1019, 1041, 1052, 1070, 1092, 1101, 1110, 1123, 1143, 1153, 1171, 1184, 1190, 1203, 1212, 1243, 1256, 1260, 1276, 1294, 1300, 1307, 1330, 1342, 1361, 1366, 1408, 1414, 1418, 1452, 1453, 1465, 1469, 1488, 1488, 1497, 1497, 1504, 1512, 1512, 1516, 1532, 1546, 1565, 1628, 1769, 2961, 2969, 2976, 3000, 3004, 3037, 3040, 3056, 3060, 3063, 3072, 3101, 3119, 3120, 3127, 3131, 3138, 3275, 3293, 3299, 3521
Zero-point energy: 220.2 kcal/mol
Entropy at 298.15 K (vibrations below 60 cm^-1 counted as 60): 760.9 J/(mol K)
Rotational constants (GHz): 0.208, 0.124, 0.100

**CC[C@H]1CC[C@](C#N)([C@H](N)N(C)C)CO1, C11H21N3O**

36
C11H21N3O
H 1.02 -1.24 -1.08
H -3.24 -0.90 -2.89
C -2.52 -2.93 -2.89
C 0.20 -0.04 0.49
H -3.45 -3.36 -3.25
H -3.44 -1.72 -1.35
H 1.54 -0.45 2.80
H -0.77 -0.85 -2.52
H 2.25 0.24 0.05
H 1.47 1.85 3.32
C -1.72 0.41 -1.07
N 2.09 -0.52 1.95
H 1.12 3.36 2.46
C 0.31 -1.39 -0.25
N -1.33 -0.41 2.60
H 3.12 3.36 1.25
H 3.59 1.96 0.28
H -1.85 -2.81 -3.74
C 1.62 0.40 0.93
C -2.76 -1.59 -2.20
H 3.06 -0.34 2.19
H -0.02 2.02 2.38
C -0.66 -0.24 1.66
H -2.49 0.31 -0.30
C 1.04 2.28 2.40
O -0.93 -1.84 -0.73
H -2.11 1.10 -1.83
H 0.70 -2.15 0.42
H -0.62 1.92 0.04
C -0.44 0.97 -0.47
C -1.49 -0.95 -1.69
H 0.29 1.18 -1.25
H 3.67 1.89 2.06
C 3.09 2.28 1.20
N 1.71 1.83 1.19
H -2.06 -3.64 -2.20

Frequencies (harmonic, cm-1): 51, 70, 87, 96, 113, 140, 157, 182, 197, 239, 248, 253, 269, 277, 299, 314, 326, 359, 385, 416, 446, 456, 484, 492, 547, 594, 607, 696, 754, 767, 794, 848, 871, 892, 947, 958, 977, 1003, 1033, 1060, 1065, 1072, 1081, 1101, 1118, 1145, 1147, 1162, 1172, 1184, 1198, 1226, 1230, 1260, 1278, 1297, 1307, 1324, 1344, 1358, 1374, 1390, 1402, 1410, 1416, 1424, 1426, 1447, 1476, 1479, 1486, 1490, 1490, 1504, 1505, 1506, 1514, 1517, 1528, 1662, 2280, 2942, 2946, 2967, 2979, 3035, 3038, 3040, 3041, 3044, 3072, 3080, 3088, 3091, 3112, 3116, 3121, 3135, 3145, 3145, 3506, 3600
Zero-point energy: 201.2 kcal/mol
Entropy at 298.15 K (vibrations below 60 cm^-1 counted as 60): 528.0 J/(mol K)
Rotational constants (GHz): 1.263, 0.328, 0.323